**Computed conformers (isolated molecules, atoms numbered as in the SMILES, hydrogens last, ±0.1 kcal/mol)**

**C=CO[C@H](/C=C\[N+](=O)[O-])c1ccc(C#N)cc1**

| conformer | shape | relative energy (kcal/mol) |
| --- | --- | --- |
| 1 | C1-C2-O3-C4 -4°; C2-O3-C4-C5 -166°; O3-C4-C5-C6 142°; C5-C6-N7-O8 12°; O3-C4-C10-C11 -150° | 0.00 |
| 2 | C1-C2-O3-C4 -2°; C2-O3-C4-C5 -76°; O3-C4-C5-C6 145°; C5-C6-N7-O8 7°; O3-C4-C10-C11 31° | 0.18 |
| 3 | C1-C2-O3-C4 -165°; C2-O3-C4-C5 -172°; O3-C4-C5-C6 144°; C5-C6-N7-O8 12°; O3-C4-C10-C11 -145° | 1.47 |
| 4 | C1-C2-O3-C4 160°; C2-O3-C4-C5 -74°; O3-C4-C5-C6 138°; C5-C6-N7-O8 15°; O3-C4-C10-C11 -153° | 1.90 |

**Oc1ccc2c(Cl)c[nH]c2c1**

| conformer | shape | relative energy (kcal/mol) |
| --- | --- | --- |
| 1 | H12-O1-C2-C3 1° | 0.00 |
| 2 | H12-O1-C2-C3 180° | 0.37 |

17
Oc1ccc2c(Cl)c[nH]c2c1 conformer 1, 0.00 kcal/mol
O -0.086 3.281 0.399
C -0.099 1.951 0.084
C -0.456 1.512 -1.205
C -0.465 0.167 -1.519
C -0.111 -0.755 -0.530
C -0.003 -2.180 -0.481
Cl -0.321 -3.246 -1.783
C 0.393 -2.536 0.774
N 0.540 -1.386 1.525
C 0.242 -0.292 0.755
C 0.254 1.064 1.083
H -0.361 3.783 -0.370
H -0.726 2.245 -1.955
H -0.739 -0.168 -2.509
H 0.581 -3.509 1.187
H 0.834 -1.360 2.482
H 0.524 1.429 2.063

17
Oc1ccc2c(Cl)c[nH]c2c1 conformer 2, 0.37 kcal/mol
O 2.014 -2.208 1.466
C 1.277 -1.216 0.883
C 1.887 0.052 0.828
C 1.231 1.123 0.261
C -0.054 0.932 -0.261
C -1.009 1.778 -0.907
Cl -0.795 3.444 -1.242
C -2.109 1.031 -1.206
N -1.886 -0.262 -0.772
C -0.644 -0.344 -0.197
C 0.011 -1.438 0.376
H 1.508 -3.023 1.453
H 2.879 0.156 1.241
H 1.699 2.097 0.218
H -3.025 1.315 -1.691
H -2.534 -1.018 -0.873
H -0.449 -2.418 0.423

**O=C(/C=C/CC(=O)[C@H]1CCO[C@](O)(Br)N1)OC(F)(F)F**

| conformer | shape | relative energy (kcal/mol) |
| --- | --- | --- |
| 1 | O1-C2-C3-C4 -2°; C3-C4-C5-C6 124°; C4-C5-C6-O7 -9°; C5-C6-C8-C9 45°; O11-C12-O13-H30 -61°; C6 on C8 equatorial; O13 on C12 equatorial; Br14 on C12 axial | 0.00 |
| 2 | O1-C2-C3-C4 -176°; C3-C4-C5-C6 -127°; C4-C5-C6-O7 -9°; C5-C6-C8-C9 -93°; O11-C12-O13-H30 -61°; C6 on C8 equatorial; O13 on C12 equatorial; Br14 on C12 axial | 0.72 |
| 3 | O1-C2-C3-C4 -178°; C3-C4-C5-C6 -131°; C4-C5-C6-O7 -8°; C5-C6-C8-C9 -101°; O11-C12-O13-H30 -62°; C6 on C8 equatorial; O13 on C12 equatorial; Br14 on C12 axial | 0.73 |
| 4 | O1-C2-C3-C4 176°; C3-C4-C5-C6 -115°; C4-C5-C6-O7 -100°; C5-C6-C8-C9 -99°; O11-C12-O13-H30 -60°; C6 on C8 equatorial; O13 on C12 equatorial; Br14 on C12 axial | 1.22 |
| 5 | O1-C2-C3-C4 -2°; C3-C4-C5-C6 -1°; C4-C5-C6-O7 -24°; C5-C6-C8-C9 -90°; O11-C12-O13-H30 -62°; C6 on C8 equatorial; O13 on C12 equatorial; Br14 on C12 axial | 1.84 |

**O=C(/C=C/CC(=O)[C@H]1CCO[C@@](O)(Br)N1)OC(F)(F)F**

| conformer | shape | relative energy (kcal/mol) |
| --- | --- | --- |
| 1 | O1-C2-C3-C4 0°; C3-C4-C5-C6 125°; C4-C5-C6-O7 71°; C5-C6-C8-C9 54°; O11-C12-O13-H30 62° | 0.00 |
| 2 | O1-C2-C3-C4 1°; C3-C4-C5-C6 -120°; C4-C5-C6-O7 -121°; C5-C6-C8-C9 51°; O11-C12-O13-H30 60° | 0.08 |
| 3 | O1-C2-C3-C4 5°; C3-C4-C5-C6 -121°; C4-C5-C6-O7 4°; C5-C6-C8-C9 -152°; O11-C12-O13-H30 68° | 0.11 |
| 4 | O1-C2-C3-C4 -178°; C3-C4-C5-C6 -119°; C4-C5-C6-O7 -116°; C5-C6-C8-C9 51°; O11-C12-O13-H30 60° | 0.29 |
| 5 | O1-C2-C3-C4 180°; C3-C4-C5-C6 -131°; C4-C5-C6-O7 -25°; C5-C6-C8-C9 173°; O11-C12-O13-H30 -178°; C6 on C8 equatorial; O13 on C12 axial; Br14 on C12 equatorial | 0.83 |

**O=C(/C=C\CC(=O)[C@H]1CCO[C@@](O)(Br)N1)OC(F)(F)F**

| conformer | shape | relative energy (kcal/mol) |
| --- | --- | --- |
| 1 | O1-C2-C3-C4 0°; C3-C4-C5-C6 -180°; C4-C5-C6-O7 -8°; C5-C6-C8-C9 50°; O11-C12-O13-H30 60° | 0.00 |
| 2 | O1-C2-C3-C4 -5°; C3-C4-C5-C6 70°; C4-C5-C6-O7 22°; C5-C6-C8-C9 -156°; O11-C12-O13-H30 69° | 0.51 |
| 3 | O1-C2-C3-C4 -5°; C3-C4-C5-C6 71°; C4-C5-C6-O7 25°; C5-C6-C8-C9 -170°; O11-C12-O13-H30 -174°; C6 on C8 equatorial; O13 on C12 axial; Br14 on C12 equatorial | 0.76 |
| 4 | O1-C2-C3-C4 -5°; C3-C4-C5-C6 -70°; C4-C5-C6-O7 -6°; C5-C6-C8-C9 -88°; O11-C12-O13-H30 57°; C6 on C8 equatorial; O13 on C12 axial; Br14 on C12 equatorial | 0.90 |

**C[C@H](CCC[C@H]1C[C@@H]1C(C)(C)C)COc1nnoc1C#CNN**

| conformer | shape | relative energy (kcal/mol) |
| --- | --- | --- |
| 1 | C1-C2-C3-C4 -168°; C2-C3-C4-C5 -59°; C3-C4-C5-C6 172°; C4-C5-C6-C7 -151°; C7-C8-C9-C10 -32° | 0.00 |
| 2 | C1-C2-C3-C4 72°; C2-C3-C4-C5 175°; C3-C4-C5-C6 71°; C4-C5-C6-C7 -161°; C7-C8-C9-C10 -42° | 0.37 |
| 3 | C1-C2-C3-C4 81°; C2-C3-C4-C5 88°; C3-C4-C5-C6 75°; C4-C5-C6-C7 73°; C7-C8-C9-C10 -49° | 1.36 |
| 4 | C1-C2-C3-C4 -176°; C2-C3-C4-C5 -59°; C3-C4-C5-C6 -177°; C4-C5-C6-C7 83°; C7-C8-C9-C10 -158° | 1.48 |
| 5 | C1-C2-C3-C4 59°; C2-C3-C4-C5 -92°; C3-C4-C5-C6 -63°; C4-C5-C6-C7 95°; C7-C8-C9-C10 85° | 3.78 |